Enthalpies of homolysis, computed (isolated molecules, 298.15 K, ±0.5 kcal/mol)

CC(=S)CO

bond: radicals formed | enthalpy of homolysis (kcal/mol)
O-H: CC(=S)C[O] + [H] | 104.2
C-C: [CH3] + OC[C]=S | 83.6
C-H: [CH2]C(=S)CO + [H] | 82.4
C-C: C[C]=S + [CH2]O | 79.7
C-O: [CH2]C(C)=S + [OH] | 75.0
C-H: CC(=S)[CH]O + [H] | 72.4

CC(=S)C[Si](C)(C)C

C-H: [CH2][Si](C)(C)CC(C)=S + [H] | 101.1
C-Si: CC(=S)C[Si](C)C + [CH3] | 92.2
C-H: [CH2]C(=S)C[Si](C)(C)C + [H] | 85.5
C-C: C[C]=S + [CH2][Si](C)(C)C | 85.4
C-H: CC(=S)[CH][Si](C)(C)C + [H] | 85.2
C-C: [CH3] + C[Si](C)(C)C[C]=S | 83.4
C-Si: [CH2]C(C)=S + C[Si](C)C | 76.5

CC(=S)OC(F)(F)F

C-F: CC(=S)O[C](F)F + [F] | 125.3
C-O: C[C]=S + [O]C(F)(F)F | 96.3
C-C: [CH3] + FC(F)(F)O[C]=S | 90.0
C-H: [CH2]C(=S)OC(F)(F)F + [H] | 89.1
C-O: CC([O])=S + F[C](F)F | 71.4

CC(=S)S

C-H: [CH2]C(=S)S + [H] | 88.0
C-C: [CH3] + S=[C]S | 81.3
S-H: CC([S])=S + [H] | 78.0
C-S: C[C]=S + [SH] | 74.1

CC(=S)[Si](C)(C)C

C-H: [CH2][Si](C)(C)C(C)=S + [H] | 100.9
C-Si: CC(=S)[Si](C)C + [CH3] | 88.1
C-Si: C[C]=S + C[Si](C)C | 82.3
C-H: [CH2]C(=S)[Si](C)(C)C + [H] | 81.3
C-C: [CH3] + C[Si](C)(C)[C]=S | 76.9

CC(=S)c1ccco1

C-H: CC(=S)c1[c]cco1 + [H] | 120.3
C-H: CC(=S)c1c[c]co1 + [H] | 120.2
C-H: CC(=S)c1cc[c]o1 + [H] | 119.3
C-C: C[C]=S + [c]1ccco1 | 110.2
C-H: [CH2]C(=S)c1ccco1 + [H] | 85.5
C-C: [CH3] + S=[C]c1ccco1 | 84.3

CC(C)(C)C(=S)CCN

C-H: [CH2]C(C)(C)C(=S)CCN + [H] | 101.4
N-H: CC(C)(C)C(=S)CC[NH] + [H] | 100.5
C-H: CC(C)(C)C(=S)C[CH]N + [H] | 89.0
C-N: [CH2]CC(=S)C(C)(C)C + [NH2] | 86.9
C-C: CC(C)(C)[C]=S + [CH2]CN | 83.2
C-H: CC(C)(C)C(=S)[CH]CN + [H] | 82.8
C-C: C[C](C)C + NCC[C]=S | 80.3
C-C: [CH3] + C[C](C)C(=S)CCN | 68.2
C-C: [CH2]C(=S)C(C)(C)C + [CH2]N | 64.4

CC(C)(C)CC(N)=S

C-H: [CH2]C(C)(C)CC(N)=S + [H] | 101.1
C-N: CC(C)(C)C[C]=S + [NH2] | 96.7
N-H: CC(C)(C)CC([NH])=S + [H] | 94.8
C-H: CC(C)(C)[CH]C(N)=S + [H] | 92.3
C-C: [CH3] + C[C](C)CC(N)=S | 86.0
C-C: [CH2]C(C)(C)C + N[C]=S | 84.7
C-C: C[C](C)C + [CH2]C(N)=S | 76.6